Calculated electron affinities of radicals (gas phase, 298.15 K, from a machine-learned potential, ±0.5 kcal/mol)

radical: anion; electron affinity (kcal/mol)
- C=C(C)C(C)=C[O]: C=C(C)C(C)=C[O-]; 42.9
- [C]#CCC1CCC1: [C-]#CCC1CCC1; 67.6
- CC(C)[N]C(=O)NS: CC(C)[N-]C(=O)NS; 64.5
- CC(C)NC(=O)[N]S: CC(C)NC(=O)[N-]S; 47.4
- CC(C)NC(=O)N[S]: CC(C)NC(=O)N[S-]; 47.8
- [CH2]C(=O)Nc1cncc(N)c1: [CH2-]C(=O)Nc1cncc(N)c1; 47.6
- CC(=O)[N]c1cncc(N)c1: CC(=O)[N-]c1cncc(N)c1; 65.5
- CC(=O)Nc1cncc([NH])c1: CC(=O)Nc1cncc([NH-])c1; 50.3
- COC1COC(=O)[C]1C(=O)O: COC1COC(=O)[C-]1C(=O)O; 79.5
- COC1COC(=O)C1C([O])=O: COC1COC(=O)C1C(=O)[O-]; 95.2
- CC1=CC1C[NH]: CC1=CC1C[NH-]; 15.6
- CCc1cccc(C(=O)[CH]CO)c1: CCc1cccc(C(=O)[CH-]CO)c1; 54.4
- CCc1cccc(C(=O)CC[O])c1: CCc1cccc(C(=O)CC[O-])c1; 56.8
- [CH2]S(=O)(=O)c1cc(F)nc(S)n1: [CH2-]S(=O)(=O)c1cc(F)nc(S)n1; 68.5
- CS(=O)(=O)c1cc(F)nc([S])n1: CS(=O)(=O)c1cc(F)nc([S-])n1; 82.8
- [CH2]C(=O)NN1CCC(C(F)(F)F)CC1: [CH2-]C(=O)NN1CCC(C(F)(F)F)CC1; 44.1
- CC(=O)[N]N1CCC(C(F)(F)F)CC1: CC(=O)[N-]N1CCC(C(F)(F)F)CC1; 49.5
- [S]c1ccc2ccc(Cc3ccccc3)nc2c1: [S-]c1ccc2ccc(Cc3ccccc3)nc2c1; 61.2